## Geometry (computed, gas phase, Å, at the energy minimum)

### COc1[nH]cc2ccc(C(N)=O)cc12, C10H10N2O2

Rotational constants (GHz): 1.210, 0.493, 0.353

24
COc1[nH]cc2ccc(C(N)=O)cc12 C10H10N2O2
C 0.40 0.03 0.73
H 1.95 3.70 1.37
O -0.70 1.18 -3.15
C -0.94 -1.75 -0.96
H 0.44 2.99 0.76
C -1.14 0.14 -2.69
O 1.58 1.84 2.06
H -1.42 -2.44 -1.65
H 0.16 1.47 -0.92
N 1.19 -0.30 2.78
H -2.63 -1.27 -2.87
C 1.07 0.63 1.80
H -2.46 -0.17 -4.17
C 0.13 -1.33 1.15
C -0.54 -2.21 0.26
H 0.64 -2.34 3.08
H -0.73 -3.24 0.54
N -2.05 -0.62 -3.37
C -0.02 0.47 -0.55
C -0.69 -0.40 -1.37
H 1.64 -0.10 3.66
H 2.01 2.44 0.12
C 1.48 2.79 1.00
C 0.63 -1.50 2.42

### CC(C)/C=C/N(C)CP(C)C, C9H20NP

Rotational constants (GHz): 1.686, 0.425, 0.373

31
CC(C)/C=C/N(C)CP(C)C C9H20NP
H 0.37 2.41 -0.69
C -0.27 2.00 -1.48
H -4.14 2.31 1.48
P -1.80 1.64 1.44
H 0.35 1.82 -2.36
C -0.08 -0.31 -0.81
H -0.62 -1.19 -0.47
H -3.60 1.77 3.07
H -1.03 2.73 -1.73
C 2.71 -2.12 -1.98
N -0.91 0.77 -1.09
H 1.81 0.50 -1.26
H 3.40 -1.37 -2.36
H 1.34 -2.40 -0.36
H 3.66 -2.31 0.57
H 3.78 -0.62 0.09
C -2.09 0.91 -0.26
H -0.13 -0.04 2.00
C -3.55 1.55 2.00
C -1.15 0.15 2.31
C 2.03 -1.63 -0.70
H 2.61 -1.10 1.32
H -3.99 0.57 1.82
H -1.15 0.35 3.38
C 1.25 -0.37 -0.95
H 1.97 -2.32 -2.76
H -2.80 1.56 -0.77
H -1.76 -0.73 2.12
H 3.27 -3.04 -1.80
H -2.56 -0.08 -0.15
C 3.08 -1.41 0.39

### CC(C)(C)[C@@H]1CCC(=O)[C@@H](N)C1, C10H19NO

Rotational constants (GHz): 1.660, 0.589, 0.530

31
CC(C)(C)[C@@H]1CCC(=O)[C@@H](N)C1 C10H19NO
H -1.00 2.72 -0.74
H 2.63 -1.92 2.23
H 3.24 0.93 -0.93
H 0.05 -1.64 -1.00
H -1.19 2.46 1.00
H 0.96 1.96 -0.70
C -1.56 2.17 0.02
H -1.87 -0.77 -1.77
H 0.93 0.58 -1.78
C 0.19 -1.32 0.04
H -2.09 0.16 1.85
H -2.50 -1.08 0.66
C 0.00 0.20 0.13
C -1.88 0.30 -1.59
C -1.45 0.65 -0.17
N 1.77 -1.50 1.90
H -2.60 2.48 -0.05
H 2.63 0.85 0.73
C 2.48 0.50 -0.29
H 1.72 -2.83 0.22
H -0.54 -1.85 0.64
H -1.24 0.77 -2.34
C 2.65 -1.00 -0.29
H 1.02 -1.93 2.43
C 1.59 -1.77 0.48
H -3.41 0.42 0.70
O 3.55 -1.56 -0.87
H 0.20 0.49 1.17
H -2.90 0.65 -1.77
C 1.06 0.88 -0.74
C -2.41 -0.01 0.82

### C=CC[C@@H]1COC(=O)[C@H]1C(F)F, C8H10F2O2

Rotational constants (GHz): 1.275, 0.683, 0.495

22
C=CC[C@@H]1COC(=O)[C@H]1C(F)F C8H10F2O2
H 3.14 1.29 1.13
H 0.85 -1.17 -1.36
H 0.22 -0.92 1.02
C -2.29 -1.55 -1.94
C -0.09 -0.70 -1.10
C 0.54 1.85 1.58
H -2.42 -0.69 -2.58
H -3.07 -2.30 -1.96
H -1.69 1.17 -0.08
H 1.18 1.57 -0.42
C -1.21 -1.70 -1.18
C -1.22 0.64 0.75
O -0.78 1.61 1.72
H -1.97 0.01 1.24
F 2.42 -0.40 1.87
O 1.13 2.64 2.24
H -0.27 0.11 -1.81
C 2.48 0.48 0.84
F 3.02 -0.19 -0.21
C 0.03 -0.12 0.31
H -1.11 -2.58 -0.56
C 1.10 0.96 0.48

### CCBC[SiH3], C3H11BSi

Rotational constants (GHz): 8.087, 1.608, 1.472

16
CCBC[SiH3] C3H11BSi
H -0.03 2.02 -1.62
H -1.32 -1.75 2.52
B -0.31 0.75 0.19
H 1.62 -1.20 -1.48
Si 1.59 0.24 -1.78
H -2.12 -0.17 0.75
H 0.35 -1.31 2.18
H -0.75 -0.12 2.86
H 0.13 1.56 0.96
C -1.07 -0.49 0.75
H 1.84 0.43 -3.22
C -0.09 0.97 -1.33
H -1.04 -1.33 0.04
C -0.68 -0.95 2.15
H -0.81 0.45 -1.96
H 2.67 0.90 -1.02